Electron affinities of radicals, calculated (isolated molecules, 298.15 K, ±0.5 kcal/mol)

radical	anion	electron affinity (kcal/mol)
C#CC1CCCC([NH])C1	C#CC1CCCC([NH-])C1	25.0
C#CC1CCCC([O])C1	C#CC1CCCC([O-])C1	50.9
[S]C1CCC(S)C1	[S-]C1CCC(S)C1	56.0
[C]#CC1CCCC(N)C1	[C-]#CC1CCCC(N)C1	69.0
[C]#CC1CCCC(O)C1	[C-]#CC1CCCC(O)C1	70.8